## Computed bond strengths of CS(=O)C1CCCC1=O (gas phase, 298.15 K, ±2 kJ/mol)

bond: radicals formed, bond dissociation enthalpy (kJ/mol)
C-H: [CH2]S(=O)C1CCCC1=O + [H], 426
C-H: CS(=O)C1C[CH]CC1=O + [H], 412
C-H: CS(=O)C1[CH]CCC1=O + [H], 403
C-H: CS(=O)C1CC[CH]C1=O + [H], 381
C-H: CS(=O)[C]1CCCC1=O + [H], 377
C-S: [CH3] + O=[S]C1CCCC1=O, 233
C-S: C[S]=O + O=C1[CH]CCC1, 193